**Conformers (calculated, isolated molecules, atoms numbered as in the SMILES, hydrogens last, machine-learned potential, ±0.004 eV)**

**NC/C=C/P(=O)(O)O**

{"conformer": "1", "shape": "H9-N1-C2-C3 -60°; N1-C2-C3-C4 1°; C3-C4-P5-O6 2°; C4-P5-O7-H15 108°; C4-P5-O8-H16 -176°", "delta_e_ev": 0.000}
{"conformer": "2", "shape": "H9-N1-C2-C3 -70°; N1-C2-C3-C4 -5°; C3-C4-P5-O6 -1°; C4-P5-O7-H15 -105°; C4-P5-O8-H16 176°", "delta_e_ev": 0.001}
{"conformer": "3", "shape": "H9-N1-C2-C3 -54°; N1-C2-C3-C4 121°; C3-C4-P5-O6 2°; C4-P5-O7-H15 105°; C4-P5-O8-H16 -175°", "delta_e_ev": 0.029}
{"conformer": "4", "shape": "H9-N1-C2-C3 70°; N1-C2-C3-C4 -127°; C3-C4-P5-O6 0°; C4-P5-O7-H15 107°; C4-P5-O8-H16 -174°", "delta_e_ev": 0.045}
{"conformer": "5", "shape": "H9-N1-C2-C3 179°; N1-C2-C3-C4 129°; C3-C4-P5-O6 -1°; C4-P5-O7-H15 176°; C4-P5-O8-H16 -103°", "delta_e_ev": 0.089}

**NC/C=C\P(=O)(O)O**

{"conformer": "1", "shape": "H9-N1-C2-C3 70°; N1-C2-C3-C4 -3°; C3-C4-P5-O6 -66°; C4-P5-O7-H15 132°; C4-P5-O8-H16 -65°; hydrogen bond N1-H···O6 2.30 Å; hydrogen bond O8-H···N1 1.92 Å", "delta_e_ev": 0.000}
{"conformer": "2", "shape": "H9-N1-C2-C3 65°; N1-C2-C3-C4 68°; C3-C4-P5-O6 62°; C4-P5-O7-H15 -124°; C4-P5-O8-H16 51°; hydrogen bond O8-H···N1 1.76 Å", "delta_e_ev": 0.028}
{"conformer": "3", "shape": "H9-N1-C2-C3 179°; N1-C2-C3-C4 -68°; C3-C4-P5-O6 -177°; C4-P5-O7-H15 -37°; C4-P5-O8-H16 -113°; hydrogen bond O7-H···N1 1.72 Å", "delta_e_ev": 0.060}
{"conformer": "4", "shape": "H9-N1-C2-C3 -178°; N1-C2-C3-C4 69°; C3-C4-P5-O6 62°; C4-P5-O7-H15 98°; C4-P5-O8-H16 51°; hydrogen bond O8-H···N1 1.75 Å", "delta_e_ev": 0.092}

**NC/C=C\c1ccco1**

{"conformer": "1", "shape": "H10-N1-C2-C3 55°; N1-C2-C3-C4 81°; C3-C4-C5-C6 174°", "delta_e_ev": 0.000}
{"conformer": "2", "shape": "H10-N1-C2-C3 68°; N1-C2-C3-C4 -141°; C3-C4-C5-C6 175°", "delta_e_ev": 0.016}
{"conformer": "3", "shape": "H10-N1-C2-C3 70°; N1-C2-C3-C4 85°; C3-C4-C5-C6 -15°", "delta_e_ev": 0.021}
{"conformer": "4", "shape": "H10-N1-C2-C3 60°; N1-C2-C3-C4 152°; C3-C4-C5-C6 17°", "delta_e_ev": 0.024}

**NCC/C=C\Br**

{"conformer": "1", "shape": "H7-N1-C2-C3 57°; N1-C2-C3-C4 -63°; C2-C3-C4-C5 105°", "delta_e_ev": 0.000}
{"conformer": "2", "shape": "H7-N1-C2-C3 -172°; N1-C2-C3-C4 63°; C2-C3-C4-C5 135°", "delta_e_ev": 0.022}
{"conformer": "3", "shape": "H7-N1-C2-C3 -57°; N1-C2-C3-C4 -179°; C2-C3-C4-C5 96°", "delta_e_ev": 0.031}
{"conformer": "4", "shape": "H7-N1-C2-C3 170°; N1-C2-C3-C4 60°; C2-C3-C4-C5 98°", "delta_e_ev": 0.031}
{"conformer": "5", "shape": "H7-N1-C2-C3 176°; N1-C2-C3-C4 -68°; C2-C3-C4-C5 115°", "delta_e_ev": 0.033}

**NCC/C=C/C(=O)O**

{"conformer": "1", "shape": "H9-N1-C2-C3 178°; N1-C2-C3-C4 66°; C2-C3-C4-C5 -116°; C4-C5-C6-O7 -2°; C5-C6-O8-H17 -180°", "delta_e_ev": 0.000}
{"conformer": "2", "shape": "H9-N1-C2-C3 -61°; N1-C2-C3-C4 -65°; C2-C3-C4-C5 114°; C4-C5-C6-O7 1°; C5-C6-O8-H17 180°", "delta_e_ev": 0.010}
{"conformer": "3", "shape": "H9-N1-C2-C3 63°; N1-C2-C3-C4 -67°; C2-C3-C4-C5 116°; C4-C5-C6-O7 -178°; C5-C6-O8-H17 180°", "delta_e_ev": 0.017}
{"conformer": "4", "shape": "H9-N1-C2-C3 -62°; N1-C2-C3-C4 -65°; C2-C3-C4-C5 113°; C4-C5-C6-O7 -179°; C5-C6-O8-H17 -180°", "delta_e_ev": 0.022}
{"conformer": "5", "shape": "H9-N1-C2-C3 -67°; N1-C2-C3-C4 -177°; C2-C3-C4-C5 -118°; C4-C5-C6-O7 0°; C5-C6-O8-H17 -180°", "delta_e_ev": 0.032}

**NCC/C=C\C(=O)O**

{"conformer": "1", "shape": "H9-N1-C2-C3 87°; N1-C2-C3-C4 -56°; C2-C3-C4-C5 98°; C4-C5-C6-O7 136°; C5-C6-O8-H17 -7°; hydrogen bond O8-H···N1 1.80 Å", "delta_e_ev": 0.000}
{"conformer": "2", "shape": "H9-N1-C2-C3 -65°; N1-C2-C3-C4 64°; C2-C3-C4-C5 -101°; C4-C5-C6-O7 12°; C5-C6-O8-H17 -180°", "delta_e_ev": 0.035}
{"conformer": "3", "shape": "H9-N1-C2-C3 -176°; N1-C2-C3-C4 179°; C2-C3-C4-C5 88°; C4-C5-C6-O7 -9°; C5-C6-O8-H17 180°", "delta_e_ev": 0.061}
{"conformer": "4", "shape": "H9-N1-C2-C3 -171°; N1-C2-C3-C4 61°; C2-C3-C4-C5 104°; C4-C5-C6-O7 -10°; C5-C6-O8-H17 180°", "delta_e_ev": 0.075}